Calculated electron affinities of radicals (isolated molecules, 298.15 K, from a machine-learned potential, ±1.9 kJ/mol)

radical: anion; electron affinity (kJ/mol)
- C=C=CC[CH]C#N: C=C=CC[CH-]C#N; 154
- C=C=CC[CH]C(=O)O: C=C=CC[CH-]C(=O)O; 183
- C=C=CCCC([O])=O: C=C=CCCC(=O)[O-]; 340
- C=C=CC[CH]C(C)=O: C=C=CC[CH-]C(C)=O; 185
- [CH2]C(=O)CCC=C=C: C=C=CCCC([CH2-])=O; 192